Vibrations, computed (isolated molecules, harmonic)

O=C(CS)SCBr, C3H5BrOS2

Vibrational wavenumbers, cm⁻¹: 22, 43, 56, 173, 219, 246, 270, 356, 489, 570, 608, 696, 737, 759, 815, 823, 1006, 1077, 1159, 1206, 1226, 1286, 1416, 1466, 1754, 2707, 3077, 3112, 3141, 3197
Zero-point energy: 2.090 eV
Entropy at 298.15 K (vibrations below 60 cm^-1 counted as 60): 408.9 J/(mol K)
Rotational constants (GHz): 4.075, 0.426, 0.408

O=C(CS)SCCO, C4H8O2S2

Vibrational wavenumbers, cm⁻¹: 31, 60, 74, 127, 196, 200, 249, 290, 338, 373, 458, 515, 584, 678, 701, 740, 819, 839, 949, 1000, 1045, 1087, 1096, 1190, 1211, 1234, 1277, 1318, 1393, 1417, 1441, 1465, 1514, 1740, 2705, 3046, 3074, 3080, 3107, 3140, 3146, 3820
Zero-point energy: 3.271 eV
Entropy at 298.15 K (vibrations below 60 cm^-1 counted as 60): 420.4 J/(mol K)
Rotational constants (GHz): 2.262, 0.783, 0.716

O=C(C[N+](=O)[O-])SCc1ccncc1, C8H8N2O3S

Vibrational wavenumbers, cm⁻¹: 15, 24, 38, 56, 79, 119, 137, 216, 232, 306, 353, 383, 457, 485, 497, 517, 576, 614, 677, 688, 712, 762, 831, 848, 862, 882, 890, 951, 982, 983, 1006, 1008, 1044, 1093, 1105, 1172, 1211, 1236, 1245, 1270, 1283, 1352, 1372, 1404, 1447, 1451, 1458, 1531, 1612, 1628, 1646, 1759, 3080, 3103, 3144, 3172, 3176, 3178, 3189, 3209
Zero-point energy: 4.324 eV
Entropy at 298.15 K (vibrations below 60 cm^-1 counted as 60): 486.2 J/(mol K)
Rotational constants (GHz): 1.338, 0.300, 0.268